Calculated positions (Å) and forces (eV/Å, ±0.009), distorted molecules. Atoms in the order of the SMILES, hydrogens last

CC#CCOC(=N)CS(C)(=O)=O:

Energy above the relaxed shape: 2.617 eV

| atom | x (Å) | y (Å) | z (Å) | Fx (eV/Å) | Fy (eV/Å) | Fz (eV/Å) |
| --- | --- | --- | --- | --- | --- | --- |
| C1 | 3.634 | -0.550 | 0.416 | -1.874 | 0.088 | 1.322 |
| C2 | 2.418 | -0.785 | -0.500 | 10.756 | 2.291 | 9.014 |
| C3 | 1.585 | -0.967 | -1.220 | -10.783 | -1.481 | -8.020 |
| C4 | 0.326 | -1.140 | -2.059 | 1.928 | 0.284 | -0.594 |
| O5 | -0.894 | -1.096 | -1.290 | 1.208 | 1.416 | -1.005 |
| C6 | -1.290 | 0.175 | -1.107 | 2.583 | 5.001 | -0.459 |
| N7 | -0.606 | 1.318 | -1.541 | -1.088 | -6.990 | 0.285 |
| C8 | -2.399 | 0.215 | -0.159 | -2.989 | 4.046 | -0.113 |
| S9 | -2.091 | 1.150 | 1.429 | 6.861 | -4.670 | -5.187 |
| C10 | -0.589 | 0.165 | 1.914 | -3.650 | 0.654 | 2.623 |
| O11 | -3.081 | 0.817 | 2.280 | -5.528 | -0.795 | 4.461 |
| O12 | -1.658 | 2.425 | 1.090 | 0.226 | 2.974 | -0.257 |
| H13 | 3.554 | -1.088 | 1.449 | -0.325 | 1.056 | -1.848 |
| H14 | 3.871 | 0.540 | 0.605 | -0.575 | -1.273 | -0.350 |
| H15 | 4.477 | -1.002 | -0.025 | 1.002 | -0.376 | -0.711 |
| H16 | 0.340 | -0.431 | -2.961 | -0.300 | -0.804 | 1.658 |
| H17 | 0.369 | -2.140 | -2.429 | -0.188 | -0.674 | -0.353 |
| H18 | -1.045 | 2.140 | -1.252 | -1.288 | 1.278 | 0.864 |
| H19 | -3.266 | 0.893 | -0.570 | 1.501 | -1.124 | 0.423 |
| H20 | -2.879 | -0.689 | 0.049 | -0.257 | -1.581 | 0.531 |
| H21 | 0.147 | 0.299 | 1.242 | 2.541 | 0.605 | -2.242 |
| H22 | -0.829 | -0.881 | 2.071 | -0.322 | -0.011 | -0.248 |
| H23 | -0.390 | 0.594 | 2.887 | 0.561 | 0.085 | 0.203 |

O=C/C=C(/c1ccc([N+](=O)[O-])cc1)C1CC1:

Energy above the relaxed shape: 3.196 eV

| atom | x (Å) | y (Å) | z (Å) | Fx (eV/Å) | Fy (eV/Å) | Fz (eV/Å) |
| --- | --- | --- | --- | --- | --- | --- |
| O1 | 0.231 | 2.706 | -3.863 | 0.877 | -2.521 | 1.364 |
| C2 | 0.562 | 1.695 | -3.189 | -2.173 | 3.120 | 0.665 |
| C3 | -0.067 | 1.438 | -1.844 | 2.389 | -2.090 | -1.662 |
| C4 | 0.271 | 0.307 | -1.087 | -1.497 | 4.363 | -2.675 |
| C5 | -0.488 | 0.111 | 0.072 | -0.754 | -1.780 | 4.650 |
| C6 | -0.652 | -1.298 | 0.613 | -2.729 | 6.971 | 2.940 |
| C7 | -1.388 | -1.401 | 1.828 | 1.397 | -2.896 | -1.977 |
| C8 | -1.813 | -0.252 | 2.549 | -0.259 | -6.472 | 1.330 |
| N9 | -2.505 | -0.485 | 3.825 | 1.170 | -11.034 | -3.708 |
| O10 | -2.760 | -1.798 | 4.139 | 1.385 | 4.217 | -0.973 |
| O11 | -2.971 | 0.367 | 4.368 | -3.185 | 7.078 | 4.717 |
| C12 | -1.666 | 0.944 | 2.132 | 2.786 | 4.350 | -4.282 |
| C13 | -0.896 | 1.184 | 0.903 | -1.306 | -0.797 | 0.593 |
| C14 | 1.251 | -0.638 | -1.519 | 0.238 | -1.126 | -0.768 |
| C15 | 2.313 | -1.039 | -0.600 | 0.728 | -4.863 | 4.445 |
| C16 | 2.680 | -0.328 | -1.735 | 2.097 | 4.248 | -3.183 |
| H17 | 1.288 | 1.000 | -3.487 | 1.201 | -0.929 | -0.965 |
| H18 | -0.819 | 2.155 | -1.719 | -1.184 | 0.575 | 1.049 |
| H19 | -0.347 | -1.986 | -0.038 | 0.998 | -3.350 | -1.766 |
| H20 | -1.570 | -2.508 | 2.099 | -0.004 | 2.362 | 0.333 |
| H21 | -1.993 | 1.780 | 2.658 | -0.511 | 1.150 | 0.913 |
| H22 | -0.729 | 2.240 | 0.653 | 0.081 | -0.673 | -0.138 |
| H23 | 0.894 | -1.412 | -2.131 | -0.611 | -0.922 | -0.775 |
| H24 | 2.253 | -0.623 | 0.423 | 0.400 | -0.003 | -0.837 |
| H25 | 2.639 | -2.169 | -0.573 | -0.887 | 2.285 | 0.030 |
| H26 | 2.944 | 0.754 | -1.657 | -0.229 | -0.938 | 0.195 |
| H27 | 3.236 | -0.741 | -2.582 | -0.420 | -0.322 | 0.488 |